Isomers, calculated (isolated molecules, 298.15 K, from a machine-learned potential, ±1 kJ/mol)

C12H13NO3

isomer: enthalpy above the lowest of these (kJ/mol)
NC(=O)C(=O)/C=C/[C@H](O)Cc1ccccc1: 0
NC(=O)C(=O)/C=C\[C@H](O)Cc1ccccc1: 2

C8H13NS

CS/C=C/C=C/C=C/CN: 0
CS/C=C/C=C\C=C\CN: 6
CS/C=C/C=C/C=C\CN: 6
CS/C=C/C=C\C=C/CN: 13

C12H14N6O3S

O=S(=O)(c1nnon1)c1ncc2c(n1)[C@H]1CCCC[C@@H]1CN2: 0
O=S(=O)(c1nnon1)c1ncc2c(n1)[C@H]1CCCC[C@H]1CN2: 6

C11H15NO

CN(/C=C/Cc1ccccc1)CO: 0
CN(/C=C\Cc1ccccc1)CO: 15